**Geometry and vibrations, computed (isolated molecules, Å, at the energy minimum)**

**CC(=O)[C@@H]1C[C@@H]2[C@H](C[C@H]1[C@@H](C)c1ccccn1)C[C@H]2C#N, C18H22N2O**

43
CC(=O)[C@@H]1C[C@@H]2[C@H](C[C@H]1[C@@H](C)c1ccccn1)C[C@H]2C#N C18H22N2O
C -1.2407 -2.0599 -2.7507
C -0.0462 -1.2452 -2.3145
O 0.7161 -0.7818 -3.1378
C 0.1905 -1.0456 -0.8287
C 0.3905 -2.4095 -0.1542
C 0.5214 -2.3165 1.3519
C -0.3261 -1.2678 2.1119
C -0.5278 0.0088 1.3023
C -0.9499 -0.2731 -0.1399
C -1.3659 1.0103 -0.8988
C -2.7564 1.4667 -0.4702
C -0.3398 2.1144 -0.7509
C 0.7359 2.2125 -1.6364
C 1.6691 3.2231 -1.4547
C 1.5009 4.1070 -0.3970
C 0.3999 3.9342 0.4304
N -0.5052 2.9654 0.2691
C 0.8394 -1.1399 3.1193
C 1.7790 -1.6892 2.0126
C 2.8528 -2.5904 2.3973
N 3.6808 -3.3352 2.7121
H -2.0995 -1.9155 -2.0973
H -1.4940 -1.7983 -3.7736
H -0.9756 -3.1176 -2.7206
H 1.1073 -0.4545 -0.7550
H -0.4785 -3.0353 -0.3752
H 1.2615 -2.9166 -0.5774
H 0.3712 -3.2993 1.8001
H -1.2758 -1.6285 2.5053
H 0.4030 0.5824 1.2752
H -1.2538 0.6501 1.8018
H -1.8328 -0.9243 -0.1176
H -1.4105 0.7644 -1.9640
H -2.7850 1.7071 0.5895
H -3.0512 2.3628 -1.0139
H -3.4858 0.6828 -0.6756
H 0.8376 1.5028 -2.4460
H 2.5081 3.3193 -2.1293
H 2.1975 4.9124 -0.2172
H 0.2302 4.6047 1.2635
H 1.0626 -0.1508 3.5123
H 0.7572 -1.8543 3.9357
H 2.1880 -0.8820 1.4065

Harmonic vibrations (cm^-1): 32, 36, 54, 73, 76, 83, 105, 120, 127, 148, 177, 212, 221, 231, 239, 249, 303, 308, 328, 384, 410, 416, 444, 481, 498, 520, 538, 557, 576, 603, 630, 632, 651, 672, 764, 767, 790, 809, 812, 849, 875, 916, 922, 934, 959, 963, 984, 989, 1000, 1009, 1018, 1020, 1023, 1046, 1057, 1065, 1074, 1084, 1103, 1111, 1123, 1141, 1154, 1170, 1173, 1214, 1221, 1232, 1236, 1246, 1258, 1268, 1273, 1287, 1292, 1307, 1323, 1329, 1343, 1350, 1360, 1384, 1389, 1391, 1395, 1406, 1408, 1415, 1470, 1475, 1482, 1490, 1492, 1494, 1496, 1506, 1517, 1618, 1639, 1756, 2285, 2995, 3023, 3027, 3032, 3043, 3046, 3047, 3065, 3071, 3074, 3080, 3092, 3098, 3117, 3120, 3140, 3141, 3159, 3170, 3188, 3201, 3212
Zero-point energy: 963 kJ/mol
Entropy at 298.15 K (vibrations below 60 cm^-1 counted as 60): 600.1 J/(mol K)
Rotational constants (GHz): 0.395, 0.237, 0.199

**C(=C/n1ccnc1)/[C@@H]1CN[C@@H]2CCCC[C@H]12, C13H19N3**

35
C(=C/n1ccnc1)/[C@@H]1CN[C@@H]2CCCC[C@H]12 C13H19N3
C -1.2340 -1.1378 0.8891
C -1.6725 -2.3148 0.4376
N -0.9690 -3.1587 -0.4478
C -0.9081 -4.5340 -0.3649
C -0.1577 -4.9381 -1.4311
N 0.2341 -3.8537 -2.1844
C -0.2686 -2.8127 -1.5692
C 0.0914 -0.5047 0.6324
C 0.7462 0.0441 1.9152
N 1.5159 1.2250 1.4934
C 1.4590 1.3229 0.0284
C 1.6653 2.7496 -0.4612
C 0.5026 3.6653 -0.1015
C -0.8120 3.0731 -0.5939
C -1.0491 1.7094 0.0438
C 0.0820 0.7349 -0.2826
H -1.9181 -0.5964 1.5320
H -2.6364 -2.7020 0.7367
H -1.3828 -5.0694 0.4368
H 0.1207 -5.9406 -1.7027
H -0.1933 -1.7897 -1.8938
H 0.7645 -1.2396 0.1868
H -0.0191 0.3355 2.6396
H 1.3696 -0.7162 2.3880
H 2.4694 1.1851 1.8200
H 2.2128 0.6790 -0.4469
H 2.6018 3.1357 -0.0525
H 1.7831 2.7232 -1.5487
H 0.4588 3.7847 0.9827
H 0.6635 4.6537 -0.5337
H -0.7790 2.9668 -1.6832
H -1.6431 3.7416 -0.3655
H -1.1180 1.8395 1.1274
H -1.9988 1.2864 -0.2894
H 0.0187 0.4529 -1.3367

Harmonic vibrations (cm^-1): 31, 42, 64, 99, 126, 143, 175, 206, 233, 305, 314, 360, 390, 424, 468, 526, 585, 588, 618, 635, 664, 671, 738, 766, 782, 798, 804, 835, 851, 874, 875, 882, 909, 913, 935, 969, 977, 1008, 1043, 1044, 1057, 1067, 1069, 1093, 1105, 1116, 1132, 1134, 1143, 1178, 1206, 1224, 1251, 1258, 1271, 1281, 1284, 1306, 1314, 1324, 1343, 1352, 1366, 1370, 1378, 1387, 1396, 1403, 1409, 1410, 1445, 1460, 1484, 1488, 1494, 1505, 1530, 1531, 1545, 1715, 2949, 3013, 3016, 3022, 3027, 3040, 3042, 3052, 3066, 3070, 3075, 3078, 3090, 3162, 3196, 3260, 3264, 3283, 3566
Zero-point energy: 812 kJ/mol
Entropy at 298.15 K (vibrations below 60 cm^-1 counted as 60): 489.6 J/(mol K)
Rotational constants (GHz): 1.215, 0.266, 0.262

**C(=C/n1ccnc1)/[C@@H]1CN[C@H]2CCCC[C@H]12, C13H19N3**

35
C(=C/n1ccnc1)/[C@@H]1CN[C@H]2CCCC[C@H]12 C13H19N3
C -1.5203 -0.8336 -0.0649
C -2.4398 -0.5231 -0.9816
N -2.1772 -0.2263 -2.3361
C -2.9472 -0.6386 -3.4036
C -2.3575 -0.1097 -4.5150
N -1.2526 0.6347 -4.1668
C -1.1773 0.5435 -2.8628
C -0.0489 -0.9946 -0.2688
C 0.4694 -2.3041 0.3896
N 1.6299 -1.8974 1.1941
C 1.2732 -0.5790 1.6957
C 2.3762 0.2145 2.3603
C 1.8497 1.6195 2.6662
C 1.2800 2.3113 1.4258
C 0.2113 1.4665 0.7257
C 0.8040 0.1023 0.4209
H -1.8978 -0.9985 0.9380
H -3.4889 -0.4842 -0.7235
H -3.8072 -1.2682 -3.2655
H -2.6612 -0.2184 -5.5407
H -0.4492 1.0297 -2.2379
H 0.1624 -1.0088 -1.3359
H -0.3291 -2.7354 1.0065
H 0.7562 -3.0464 -0.3527
H 1.8053 -2.5569 1.9408
H 0.4147 -0.6281 2.3917
H 2.7161 -0.2713 3.2773
H 3.2295 0.2638 1.6791
H 2.6438 2.2305 3.0967
H 1.0646 1.5465 3.4249
H 0.8690 3.2831 1.7023
H 2.0929 2.5013 0.7190
H -0.6624 1.3598 1.3748
H -0.1306 1.9703 -0.1806
H 1.6990 0.2455 -0.1930

Harmonic vibrations (cm^-1): 21, 32, 59, 90, 135, 160, 205, 212, 268, 305, 335, 345, 381, 423, 478, 496, 551, 587, 603, 631, 668, 683, 735, 746, 786, 801, 836, 852, 856, 875, 876, 896, 912, 924, 941, 960, 972, 1010, 1030, 1049, 1067, 1072, 1081, 1094, 1126, 1128, 1133, 1138, 1160, 1179, 1212, 1230, 1240, 1259, 1267, 1281, 1282, 1288, 1313, 1331, 1341, 1344, 1354, 1367, 1374, 1382, 1392, 1402, 1404, 1412, 1445, 1459, 1491, 1492, 1496, 1507, 1524, 1530, 1546, 1712, 2887, 2975, 3018, 3020, 3025, 3028, 3030, 3072, 3076, 3079, 3085, 3088, 3103, 3154, 3194, 3259, 3269, 3282, 3532
Zero-point energy: 812 kJ/mol
Entropy at 298.15 K (vibrations below 60 cm^-1 counted as 60): 487.4 J/(mol K)
Rotational constants (GHz): 1.111, 0.288, 0.257

**C(=C\n1ccnc1)/[C@@H]1CN[C@@H]2CCCC[C@@H]12, C13H19N3**

35
C(=C\n1ccnc1)/[C@@H]1CN[C@@H]2CCCC[C@@H]12 C13H19N3
C 1.4102 0.5135 0.0479
C 2.2148 0.3522 1.0976
N 3.0054 1.3540 1.6799
C 3.1485 2.6736 1.3083
C 4.0318 3.2124 2.1993
N 4.4418 2.2671 3.1144
C 3.8087 1.1751 2.7709
C 0.5866 -0.5885 -0.5256
C 0.8321 -0.8158 -2.0413
N -0.5072 -0.9379 -2.6509
C -1.4319 -1.2479 -1.5678
C -2.8982 -0.9954 -1.8452
C -3.6827 -1.2302 -0.5508
C -3.1531 -0.3858 0.6107
C -1.6523 -0.5888 0.8384
C -0.9226 -0.3395 -0.4653
H 1.3244 1.4837 -0.4295
H 2.3166 -0.6064 1.5887
H 2.6273 3.0941 0.4694
H 4.3987 4.2226 2.2343
H 3.8803 0.2197 3.2633
H 0.8006 -1.5126 0.0193
H 1.3639 0.0298 -2.4800
H 1.4487 -1.7059 -2.1906
H -0.5214 -1.6394 -3.3774
H -1.3240 -2.2901 -1.2173
H -3.0171 0.0363 -2.1854
H -3.2689 -1.6467 -2.6393
H -4.7405 -1.0178 -0.7099
H -3.6126 -2.2886 -0.2823
H -3.7080 -0.6189 1.5205
H -3.3337 0.6709 0.3928
H -1.4629 -1.6151 1.1699
H -1.2898 0.0763 1.6245
H -1.1138 0.6903 -0.7915

Harmonic vibrations (cm^-1): 25, 29, 39, 88, 105, 134, 188, 219, 260, 280, 312, 332, 363, 411, 458, 481, 507, 546, 584, 615, 630, 666, 728, 770, 807, 825, 827, 835, 854, 877, 881, 897, 912, 918, 948, 958, 963, 1032, 1045, 1049, 1071, 1079, 1098, 1101, 1119, 1130, 1136, 1138, 1162, 1190, 1215, 1226, 1234, 1259, 1265, 1282, 1291, 1308, 1312, 1331, 1334, 1336, 1350, 1360, 1374, 1381, 1387, 1402, 1412, 1422, 1432, 1446, 1491, 1492, 1497, 1507, 1528, 1534, 1550, 1732, 2901, 2998, 3014, 3018, 3020, 3025, 3031, 3032, 3064, 3072, 3076, 3078, 3084, 3155, 3189, 3251, 3260, 3292, 3550
Zero-point energy: 810 kJ/mol
Entropy at 298.15 K (vibrations below 60 cm^-1 counted as 60): 496.5 J/(mol K)
Rotational constants (GHz): 1.293, 0.218, 0.199

**COC(=O)CN(C=O)CC(=O)OC, C7H11NO5**

24
COC(=O)CN(C=O)CC(=O)OC C7H11NO5
C -1.1342 -1.3662 -3.7192
O -0.0988 -0.7781 -2.9206
C -0.5396 -0.0463 -1.8925
O -1.7015 0.1126 -1.6213
C 0.6278 0.5319 -1.1214
N 0.1959 1.3427 -0.0149
C 0.2213 2.6969 -0.1417
O 0.6232 3.2940 -1.1164
C -0.4038 0.7176 1.1291
C 0.5832 -0.1037 1.9349
O 1.7538 -0.2293 1.6924
O -0.0438 -0.6874 2.9627
C 0.7992 -1.5002 3.7908
H -1.7746 -0.5914 -4.1312
H -1.7335 -2.0438 -3.1172
H -0.6220 -1.9031 -4.5086
H 1.2088 1.1606 -1.7933
H 1.2688 -0.2777 -0.7745
H -0.1600 3.2078 0.7544
H -0.8170 1.4850 1.7833
H -1.2357 0.0761 0.8334
H 0.1495 -1.9043 4.5577
H 1.2450 -2.2975 3.2028
H 1.5877 -0.8963 4.2312

Harmonic vibrations (cm^-1): 23, 38, 42, 52, 98, 144, 147, 157, 166, 172, 260, 266, 296, 315, 358, 383, 398, 487, 574, 592, 698, 720, 739, 911, 912, 926, 991, 1019, 1027, 1041, 1048, 1186, 1186, 1213, 1217, 1219, 1240, 1256, 1261, 1334, 1399, 1409, 1434, 1461, 1474, 1477, 1481, 1483, 1498, 1498, 1508, 1509, 1760, 1801, 1811, 2992, 3061, 3068, 3069, 3081, 3110, 3137, 3152, 3153, 3185, 3185
Zero-point energy: 498 kJ/mol
Entropy at 298.15 K (vibrations below 60 cm^-1 counted as 60): 505.5 J/(mol K)
Rotational constants (GHz): 1.051, 0.461, 0.365

**OCC[C@@H]1[C@@H](O)[C@H](Cl)C[C@H]1Cl, C7H12Cl2O2**

23
OCC[C@@H]1[C@@H](O)[C@H](Cl)C[C@H]1Cl C7H12Cl2O2
O -1.9341 -1.9449 -0.4124
C -1.3332 -1.9996 0.8861
C 0.0561 -1.4065 0.8148
C 0.0883 0.0681 0.4452
C -0.1862 0.3956 -1.0388
O -1.5399 0.6853 -1.3050
C 0.6476 1.6573 -1.3465
Cl 1.9207 1.2902 -2.5589
C 1.2875 2.0730 -0.0257
C 1.4311 0.7442 0.6943
Cl 1.8001 0.9279 2.4293
H -2.7512 -2.4454 -0.3917
H -1.2745 -3.0366 1.2206
H -1.9409 -1.4385 1.6014
H 0.5115 -1.5303 1.8003
H 0.6566 -1.9792 0.1036
H -0.6580 0.6128 1.0331
H 0.1569 -0.4281 -1.6687
H -2.0133 -0.1409 -1.1444
H 0.0213 2.4230 -1.7901
H 0.5844 2.6962 0.5302
H 2.2200 2.6156 -0.1490
H 2.2490 0.1607 0.2726

Harmonic vibrations (cm^-1): 26, 52, 93, 161, 175, 201, 223, 285, 291, 317, 350, 418, 437, 471, 502, 513, 602, 653, 731, 830, 847, 902, 942, 952, 990, 1028, 1069, 1081, 1094, 1109, 1132, 1149, 1189, 1209, 1232, 1240, 1262, 1264, 1303, 1307, 1316, 1338, 1350, 1358, 1387, 1422, 1449, 1464, 1481, 1490, 1527, 3020, 3025, 3032, 3047, 3057, 3071, 3083, 3089, 3144, 3147, 3734, 3856
Zero-point energy: 500 kJ/mol
Entropy at 298.15 K (vibrations below 60 cm^-1 counted as 60): 447.2 J/(mol K)
Rotational constants (GHz): 0.813, 0.688, 0.427